Bonds broken and formed (computed, isolated molecules, 298.15 K, bond dissociation enthalpies in kJ/mol, ±2 kJ/mol):

N#Cc1cnc(C#N)cn1 + N → N#Cc1cnc(N)cn1 + C#N
Broken: C-C in N#Cc1cnc(C#N)cn1 517.1, N-H in N 448.6
Formed: C-N in N#Cc1cnc(N)cn1 452.9, C-H in C#N 528.3
ΔH = 965.7 - 981.2 = -15.5 kJ/mol